Conformers (calculated, gas phase, atoms numbered as in the SMILES, hydrogens last, ±0.004 eV)

CS[C@H]1CCCC[C@H]1C(C)(C)C

conformer	shape	energy above the lowest (eV)
1	C1-S2-C3-C4 75°; C7-C8-C9-C10 165°; S2 on C3 axial; C9 on C8 equatorial	0.000
2	C1-S2-C3-C4 62°; C7-C8-C9-C10 166°; S2 on C3 axial; C9 on C8 equatorial	0.000
3	C1-S2-C3-C4 133°; C7-C8-C9-C10 -70°; S2 on C3 axial; C9 on C8 equatorial	0.073
4	C1-S2-C3-C4 -54°; C7-C8-C9-C10 46°; S2 on C3 axial; C9 on C8 equatorial	0.198

CC(=O)N[C@H]1CCCN(/C=N/c2nnn(C(N)=O)n2)C1

conformer	shape	energy above the lowest (eV)
1	C1-C2-N4-C5 173°; C2-N4-C5-C6 172°; C8-N9-C10-N11 -11°; C10-N11-C12-N13 -26°; N14-N15-C16-N17 -179°	0.000
2	C1-C2-N4-C5 -179°; C2-N4-C5-C6 164°; C8-N9-C10-N11 2°; C10-N11-C12-N13 -7°; N14-N15-C16-N17 -179°	0.085
3	C1-C2-N4-C5 -178°; C2-N4-C5-C6 164°; C8-N9-C10-N11 3°; C10-N11-C12-N13 -7°; N14-N15-C16-N17 -1°	0.115
4	C1-C2-N4-C5 -177°; C2-N4-C5-C6 162°; C8-N9-C10-N11 2°; C10-N11-C12-N13 164°; N14-N15-C16-N17 0°	0.122
5	C1-C2-N4-C5 176°; C2-N4-C5-C6 152°; C8-N9-C10-N11 173°; C10-N11-C12-N13 4°; N14-N15-C16-N17 -179°	0.135

OCOCCCl

conformer	shape	energy above the lowest (eV)
1	H7-O1-C2-O3 66°; O1-C2-O3-C4 69°; C2-O3-C4-C5 -179°; O3-C4-C5-Cl6 -178°	0.000
2	H7-O1-C2-O3 -62°; O1-C2-O3-C4 -68°; C2-O3-C4-C5 175°; O3-C4-C5-Cl6 -70°	0.011
3	H7-O1-C2-O3 66°; O1-C2-O3-C4 68°; C2-O3-C4-C5 175°; O3-C4-C5-Cl6 -68°	0.011
4	H7-O1-C2-O3 -69°; O1-C2-O3-C4 -72°; C2-O3-C4-C5 89°; O3-C4-C5-Cl6 174°	0.013
5	H7-O1-C2-O3 -64°; O1-C2-O3-C4 -70°; C2-O3-C4-C5 -92°; O3-C4-C5-Cl6 -179°	0.029

CC(=O)n1ncc(NS(=O)(=O)c2ncc(P(C)C)[nH]2)n1

conformer	shape	energy above the lowest (eV)
1	C1-C2-N4-N5 -179°; C6-C7-N8-S9 -63°; C7-N8-S9-O10 -168°; N8-S9-C12-N13 -70°; C14-C15-P16-C17 -14°	0.000
2	C1-C2-N4-N5 -1°; C6-C7-N8-S9 40°; C7-N8-S9-O10 177°; N8-S9-C12-N13 -66°; C14-C15-P16-C17 -126°	0.017
3	C1-C2-N4-N5 -178°; C6-C7-N8-S9 -46°; C7-N8-S9-O10 -175°; N8-S9-C12-N13 -60°; C14-C15-P16-C17 -60°	0.022
4	C1-C2-N4-N5 -179°; C6-C7-N8-S9 -31°; C7-N8-S9-O10 47°; N8-S9-C12-N13 64°; C14-C15-P16-C17 -23°	0.065
5	C1-C2-N4-N5 -178°; C6-C7-N8-S9 -178°; C7-N8-S9-O10 -171°; N8-S9-C12-N13 -52°; C14-C15-P16-C17 -121°	0.101